Calculated electron affinities of radicals (isolated molecules, 298.15 K, machine-learned potential, ±0.02 eV):

| radical | anion | electron affinity (eV) |
| --- | --- | --- |
| [CH2]C(=O)c1ccc(C(C)(C)C)nn1 | [CH2-]C(=O)c1ccc(C(C)(C)C)nn1 | 2.192 |
| [CH2]C(=O)c1ccc(CN)nn1 | [CH2-]C(=O)c1ccc(CN)nn1 | 2.261 |
| [CH2]C(=O)c1ccc(C(C)=O)nn1 | [CH2-]C(=O)c1ccc(C(C)=O)nn1 | 2.492 |
| [CH2]C(=O)c1ccc(C(=O)O)nn1 | [CH2-]C(=O)c1ccc(C(=O)O)nn1 | 2.718 |
| CC(=O)c1ccc(C([O])=O)nn1 | CC(=O)c1ccc(C(=O)[O-])nn1 | 4.044 |